## Computed electron affinities of radicals (isolated molecules, 298.15 K, ±2 kJ/mol)

radical: anion; electron affinity (kJ/mol)
[CH2]C(=O)OCc1ccc(C#N)cc1: [CH2-]C(=O)OCc1ccc(C#N)cc1; 217
[CH2]C(=O)OCc1ccc(F)cc1: [CH2-]C(=O)OCc1ccc(F)cc1; 193